Bond lengths and angles, computed (isolated molecules, atoms numbered as in the SMILES, hydrogens last)

CN(C)c1cc(/N=C/C2(Oc3nnon3)CCCC2)ccn1:

bond: length (Å)
C1-N2: 1.451
N2-C3: 1.446
N2-C4: 1.373
C4:C5: 1.411
C5:C6: 1.384
C6-N7: 1.410
N7=C8: 1.267
C8-C9: 1.507
C9-O10: 1.456
O10-C11: 1.316
C11:N12: 1.381
N12:N13: 1.254
N13:O14: 1.384
O14:N15: 1.370
C9-C16: 1.541
C16-C17: 1.538
C17-C18: 1.529
C18-C19: 1.523
C6:C20: 1.395
C20:C21: 1.383
C21:N22: 1.336
N22:C4: 1.339
C19-C9: 1.534
N15:C11: 1.302

angle: value (degrees)
C1-N2-C3: 116.6
C1-N2-C4: 118.5
C3-N2-C4: 118.7
N2-C4-C5: 121.0
N2-C4-N22: 117.0
C5-C4-N22: 122.0
C4-C5-C6: 118.5
C5-C6-N7: 120.3
C5-C6-C20: 119.8
N7-C6-C20: 119.8
C6-N7-C8: 117.3
N7-C8-C9: 121.4
C8-C9-O10: 108.1
C8-C9-C16: 114.4

CN(C)c1cc(/N=C/[C@@H]2CC[C@@H]3CCCCCC[C@@H]3CC2)[nH]n1:

bond: length (Å)
C1-N2: 1.448
N2-C3: 1.451
N2-C4: 1.387
C4:C5: 1.415
C5:C6: 1.386
C6-N7: 1.392
N7=C8: 1.275
C8-C9: 1.493
C9-C10: 1.559
C10-C11: 1.526
C11-C12: 1.544
C12-C13: 1.530
C13-C14: 1.531
C14-C15: 1.536
C15-C16: 1.529
C16-C17: 1.529
C17-C18: 1.536
C18-C19: 1.535
C19-C20: 1.528
C20-C21: 1.532
C6:N22: 1.345
N22:N23: 1.349
N23:C4: 1.336
C21-C9: 1.535
C19-C12: 1.533

angle: value (degrees)
C1-N2-C3: 113.8
C1-N2-C4: 114.9
C3-N2-C4: 114.8
N2-C4-C5: 127.5
N2-C4-N23: 120.6
C5-C4-N23: 111.9
C4-C5-C6: 104.1
C5-C6-N7: 135.9
C5-C6-N22: 106.5
N7-C6-N22: 117.6
C6-N7-C8: 118.5
N7-C8-C9: 122.0
C8-C9-C10: 109.3
C8-C9-C21: 108.9

CN(C)c1cc(/N=C/[C@H]2CCNc3n[nH]nc32)c(N)s1:

bond: length (Å)
C1-N2: 1.454
N2-C3: 1.449
N2-C4: 1.393
C4:C5: 1.361
C5:C6: 1.442
C6-N7: 1.397
N7=C8: 1.274
C8-C9: 1.508
C9-C10: 1.534
C10-C11: 1.527
C11-N12: 1.466
N12-C13: 1.381
C13:N14: 1.328
N14:N15: 1.337
N15:N16: 1.321
N16:C17: 1.332
C6:C18: 1.366
C18-N19: 1.394
C18:S20: 1.730
S20:C4: 1.751
C17-C9: 1.495
C17:C13: 1.404

angle: value (degrees)
C1-N2-C3: 113.0
C1-N2-C4: 115.4
C3-N2-C4: 113.6
N2-C4-C5: 129.2
N2-C4-S20: 119.2
C5-C4-S20: 111.4
C4-C5-C6: 112.6
C5-C6-N7: 128.7
C5-C6-C18: 112.8
N7-C6-C18: 118.4
C6-N7-C8: 120.2
N7-C8-C9: 122.2
C8-C9-C10: 113.8
C8-C9-C17: 109.6

CN(C)c1cc(/N=C/c2cnncn2)ccn1:

bond: length (Å)
C1-N2: 1.452
N2-C3: 1.446
N2-C4: 1.372
C4:C5: 1.411
C5:C6: 1.385
C6-N7: 1.409
N7=C8: 1.273
C8-C9: 1.471
C9:C10: 1.402
C10:N11: 1.323
N11:N12: 1.338
N12:C13: 1.327
C13:N14: 1.339
C6:C15: 1.395
C15:C16: 1.383
C16:N17: 1.335
N17:C4: 1.340
N14:C9: 1.325

angle: value (degrees)
C1-N2-C3: 116.6
C1-N2-C4: 118.3
C3-N2-C4: 118.8
N2-C4-C5: 121.1
N2-C4-N17: 116.9
C5-C4-N17: 121.9
C4-C5-C6: 118.5
C5-C6-N7: 121.6
C5-C6-C15: 119.8
N7-C6-C15: 118.6
C6-N7-C8: 117.9
N7-C8-C9: 120.4
C8-C9-C10: 122.6
C8-C9-N14: 117.1

CN(C)c1cc(/N=N/[C@H]2C[C@H]3CCCCC[C@H]32)ncn1:

bond: length (Å)
C1-N2: 1.447
N2-C3: 1.451
N2-C4: 1.359
C4:C5: 1.408
C5:C6: 1.378
C6-N7: 1.435
N7=N8: 1.245
N8-C9: 1.450
C9-C10: 1.539
C10-C11: 1.544
C11-C12: 1.516
C12-C13: 1.529
C13-C14: 1.527
C14-C15: 1.526
C15-C16: 1.530
C16-C17: 1.520
C6:N18: 1.334
N18:C19: 1.329
C19:N20: 1.329
N20:C4: 1.344
C17-C9: 1.557
C17-C11: 1.557

angle: value (degrees)
C1-N2-C3: 117.4
C1-N2-C4: 119.3
C3-N2-C4: 120.0
N2-C4-C5: 121.9
N2-C4-N20: 117.7
C5-C4-N20: 120.4
C4-C5-C6: 116.3
C5-C6-N7: 121.5
C5-C6-N18: 124.3
N7-C6-N18: 114.1
C6-N7-N8: 112.6
N7-N8-C9: 112.8
N8-C9-C10: 114.6
N8-C9-C17: 115.4

CN(C)c1cc(/N=N/[C@H]2C[C@H]3CCCCC[C@@H]32)ncn1:

bond: length (Å)
C1-N2: 1.447
N2-C3: 1.451
N2-C4: 1.359
C4:C5: 1.408
C5:C6: 1.378
C6-N7: 1.435
N7=N8: 1.245
N8-C9: 1.449
C9-C10: 1.544
C10-C11: 1.545
C11-C12: 1.511
C12-C13: 1.528
C13-C14: 1.534
C14-C15: 1.537
C15-C16: 1.535
C16-C17: 1.515
C6:N18: 1.334
N18:C19: 1.329
C19:N20: 1.329
N20:C4: 1.345
C17-C9: 1.542
C17-C11: 1.542

angle: value (degrees)
C1-N2-C3: 117.2
C1-N2-C4: 119.3
C3-N2-C4: 119.9
N2-C4-C5: 121.9
N2-C4-N20: 117.7
C5-C4-N20: 120.4
C4-C5-C6: 116.3
C5-C6-N7: 121.9
C5-C6-N18: 124.3
N7-C6-N18: 113.8
C6-N7-N8: 112.9
N7-N8-C9: 112.7
N8-C9-C10: 115.7
N8-C9-C17: 115.7